# Computed enthalpies of isomers (isolated molecules, 298.15 K)

## C9H16N2O2 (±1 kJ/mol)

isomer,relative enthalpy (kJ/mol)
C=C[C@H]1C[C@H]([N+](=O)[O-])CN1C(C)C,0
C=C[C@H]1C[C@@H]([N+](=O)[O-])CN1C(C)C,5

## C13H16O2 (±1 kJ/mol)

isomer,relative enthalpy (kJ/mol)
COc1ccc([C@H]2C[C@H]2/C=C/CO)cc1,0
COc1ccc([C@H]2C[C@@H]2/C=C/CO)cc1,1
COc1ccc([C@H]2C[C@H]2/C=C\CO)cc1,2
COc1ccc([C@H]2C[C@@H]2/C=C\CO)cc1,4

## C5H7FO2 (±0.8 kJ/mol)

isomer,relative enthalpy (kJ/mol)
C=C[C@H](O)O/C=C\F,0
C=C[C@H](O)O/C=C/F,4

## C8H15NO2Si (±0.9 kJ/mol)

isomer,relative enthalpy (kJ/mol)
C[Si](C)(C)/C=C/C=N/CC(=O)O,0
C[Si](C)(C)/C=C/C=N\CC(=O)O,7
C[Si](C)(C)/C=C\C=N\CC(=O)O,10
C[Si](C)(C)/C=C\C=N/CC(=O)O,17

## C13H13ClN4O (±3 kJ/mol)

isomer,relative enthalpy (kJ/mol)
O=C(Nc1cnc2ccc(Cl)nc2n1)C1CCCC1,0
O=C(N[C@H]1CCCN1)c1cccc2nc(Cl)cnc12,21
Cc1ccc(C(=O)CCCc2cncc(Cl)n2)nn1,166

## C7H15N5O2 (±1 kJ/mol)

isomer,relative enthalpy (kJ/mol)
NN[C@H]1C[C@H]2[C@@H](/C=N\O)NCO[C@H]2N1,0
NN[C@H]1C[C@H]2[C@@H](N1)OCN[C@H]2/C=N/O,4
NN[C@H]1C[C@H]2[C@H](/C=N/O)NCO[C@H]2N1,20
NN[C@H]1C[C@H]2[C@@H](/C=N/O)NCO[C@@H]2N1,52